# Isomers, calculated (gas phase, 298.15 K)

## C5H3ClN2O2 (±0.5 kcal/mol)

{"isomer": "O=C(O)c1cc(Cl)cnn1", "enthalpy_above_the_lowest_of_these_kcal_per_mol": 22.5}
{"isomer": "O=C(O)c1ccc(Cl)nn1", "enthalpy_above_the_lowest_of_these_kcal_per_mol": 21.6}
{"isomer": "O=C(O)c1ncc(Cl)cn1", "enthalpy_above_the_lowest_of_these_kcal_per_mol": 5.9}
{"isomer": "O=C(O)c1ccnc(Cl)n1", "enthalpy_above_the_lowest_of_these_kcal_per_mol": 0.0}

## C14H21BrN2O2 (±0.3 kcal/mol)

{"isomer": "CCO[C@@H]1CCC[C@H](Br)Cc2c(OC)nnc(C)c21", "enthalpy_above_the_lowest_of_these_kcal_per_mol": 1.0}
{"isomer": "CCO[C@@H]1CCC[C@@H](Br)Cc2c(OC)nnc(C)c21", "enthalpy_above_the_lowest_of_these_kcal_per_mol": 0.0}

## C11H19N5S (±0.3 kcal/mol)

{"isomer": "C1CC[C@@H]2NCC[C@@H](Cc3nnns3)[C@H]2NC1", "enthalpy_above_the_lowest_of_these_kcal_per_mol": 4.2}
{"isomer": "C1CC[C@@H]2NCC[C@@H](Cc3nnns3)[C@@H]2NC1", "enthalpy_above_the_lowest_of_these_kcal_per_mol": 3.1}
{"isomer": "C1CC[C@@H]2NCC[C@H](Cc3nnns3)[C@@H]2NC1", "enthalpy_above_the_lowest_of_these_kcal_per_mol": 0.3}
{"isomer": "C1CC[C@@H]2NCC[C@H](Cc3nnns3)[C@H]2NC1", "enthalpy_above_the_lowest_of_these_kcal_per_mol": 0.0}

## C9H11N (±0.5 kcal/mol)

{"isomer": "C=C(C)C=C=CCCC#N", "enthalpy_above_the_lowest_of_these_kcal_per_mol": 38.2}
{"isomer": "c1ccc(CN2CC2)cc1", "enthalpy_above_the_lowest_of_these_kcal_per_mol": 21.0}
{"isomer": "C=Cc1ncccc1CC", "enthalpy_above_the_lowest_of_these_kcal_per_mol": 1.1}
{"isomer": "C=Cc1ccc(CC)cn1", "enthalpy_above_the_lowest_of_these_kcal_per_mol": 0.0}

## C4H10BNO3 (±0.19 kcal/mol)

{"isomer": "NCC/C(O)=C\\B(O)O", "enthalpy_above_the_lowest_of_these_kcal_per_mol": 0.2}
{"isomer": "NCC/C(O)=C/B(O)O", "enthalpy_above_the_lowest_of_these_kcal_per_mol": 0.0}

## C13H22N2O2S (±0.3 kcal/mol)

{"isomer": "COC(=O)C[C@@]1(C#N)C[C@H](SC)C[C@@H](N(C)C)C1", "enthalpy_above_the_lowest_of_these_kcal_per_mol": 3.0}
{"isomer": "COC(=O)C[C@@]1(C#N)C[C@H](SC)C[C@H](N(C)C)C1", "enthalpy_above_the_lowest_of_these_kcal_per_mol": 1.8}
{"isomer": "COC(=O)C[C@@]1(C#N)C[C@@H](SC)C[C@H](N(C)C)C1", "enthalpy_above_the_lowest_of_these_kcal_per_mol": 1.2}
{"isomer": "COC(=O)C[C@@]1(C#N)C[C@@H](SC)C[C@@H](N(C)C)C1", "enthalpy_above_the_lowest_of_these_kcal_per_mol": 0.0}

## C18H28N2O3 (±0.3 kcal/mol)

{"isomer": "CC(=O)N(C(=O)N1CC[C@@H]2OCCC[C@@H]2C1)[C@@H]1CC[C@@H]2[C@@H](C)[C@@H]21", "enthalpy_above_the_lowest_of_these_kcal_per_mol": 2.5}
{"isomer": "CC(=O)N(C(=O)N1CC[C@@H]2OCCC[C@@H]2C1)[C@H]1CC[C@H]2[C@H](C)[C@H]21", "enthalpy_above_the_lowest_of_these_kcal_per_mol": 0.0}

## C9H12O2 (±0.2 kcal/mol)

{"isomer": "COC/C=C/C=C\\C=C/C=O", "enthalpy_above_the_lowest_of_these_kcal_per_mol": 5.1}
{"isomer": "COC/C=C/C=C/C=C\\C=O", "enthalpy_above_the_lowest_of_these_kcal_per_mol": 2.7}
{"isomer": "COC/C=C/C=C\\C=C\\C=O", "enthalpy_above_the_lowest_of_these_kcal_per_mol": 1.4}
{"isomer": "COC/C=C/C=C/C=C/C=O", "enthalpy_above_the_lowest_of_these_kcal_per_mol": 0.0}